Conformers of C#C[C@H]1[C@@H](SCn2cccc2OC)CC[C@@H]1B(O)O (computed, isolated molecules, atoms numbered as in the SMILES, hydrogens last, machine-learned potential, ±0.4 kJ/mol)

conformer: shape | energy above the lowest (kJ/mol)
- 1: C3-C4-S5-C6 -91°; C4-S5-C6-N7 -63°; S5-C6-N7-C8 -70°; C10-C11-O12-C13 0°; C15-C16-B17-O18 12° | 0.00
- 2: C3-C4-S5-C6 -77°; C4-S5-C6-N7 -55°; S5-C6-N7-C8 -70°; C10-C11-O12-C13 -2°; C15-C16-B17-O18 13° | 8.89
- 3: C3-C4-S5-C6 -159°; C4-S5-C6-N7 -61°; S5-C6-N7-C8 99°; C10-C11-O12-C13 -3°; C15-C16-B17-O18 19° | 14.61